Torsional profiles (calculated, gas phase, the rest relaxed at each angle, atoms numbered as in the SMILES, hydrogens last, ±0.004 eV)

CC[C@@H](C)[SiH3]:

C1-C2-C3-C4 angle (degrees): torsional energy (eV)
-150: 0.098
-120: 0.185
-90: 0.073
-60: 0.024
-30: 0.110
0: 0.207
30: 0.088
60: 0.002
90: 0.047
120: 0.104
150: 0.030
180: 0.000

CS(=O)(=O)CC(F)F:

C1-S2-C5-C6 angle (degrees): torsional energy (eV)
-150: 0.132
-120: 0.146
-90: 0.024
-60: 0.022
-30: 0.139
0: 0.232
30: 0.139
60: 0.022
90: 0.024
120: 0.146
150: 0.132
180: 0.122